Reaction enthalpies from bond strengths, computed (isolated molecules, 298.15 K, bond dissociation enthalpies in kJ/mol, ±3 kJ/mol)

COP(OC)OCc1ccncc1 + hydrogen peroxide (OO) → Oc1ccncc1 + COP(OC)OCO
Broken: C-C in COP(OC)OCc1ccncc1 421.0, O-O in hydrogen peroxide (OO) 209.5
Formed: C-O in Oc1ccncc1 470.1, C-O in COP(OC)OCO 415.8
ΔH = 630.5 - 885.9 = -255.4 kJ/mol